Enthalpies of isomers, computed (gas phase, 298.15 K, from a machine-learned potential, ±1.1 kJ/mol):

**C5H7BrO3**

isomer	ΔH relative to the lowest isomer listed (kJ/mol)
CO[C@H]1C[C@H](Br)OC1=O	0
CO[C@H]1C[C@@H](Br)OC1=O	7

**C12H13F2N5O3**

isomer	ΔH relative to the lowest isomer listed (kJ/mol)
C=Cc1cc(/N=N/[C@H]2N[C@@H]2OCC(=O)OC)nc(C(F)F)n1	0
C=Cc1cc(/N=N/[C@H]2N[C@H]2OCC(=O)OC)nc(C(F)F)n1	3
C=Cc1cc(/N=N\[C@H]2N[C@H]2OCC(=O)OC)nc(C(F)F)n1	26

**C15H17FO**

isomer	ΔH relative to the lowest isomer listed (kJ/mol)
C=CO[C@H](/C=C\c1ccc(F)cc1)C1CCC1	6
C=CO[C@H](/C=C/c1ccc(F)cc1)C1CCC1	0